Calculated bonds broken and formed (isolated molecules, 298.15 K, bond dissociation enthalpies in kJ/mol, ±2 kJ/mol):

C=Cc1ccncc1[N+](=O)[O-] + ClCl (chlorine) → Cl (hydrogen chloride) + O=[N+]([O-])c1cnccc1C=CCl: ΔH -117.3 kJ/mol
  broken: H-C in C=Cc1ccncc1[N+](=O)[O-] 465.5, Cl-Cl in ClCl (chlorine) 242.0
  formed: H-Cl in Cl (hydrogen chloride) 431.1, C-Cl in O=[N+]([O-])c1cnccc1C=CCl 393.7

C=Cc1cnccc1C(=O)O + C (methane) → C=Cc1cnccc1C(=O)OC + [H][H] (hydrogen): ΔH 93.3 kJ/mol
  broken: O-H in C=Cc1cnccc1C(=O)O 456.8, C-H in C (methane) 438.0
  formed: O-C in C=Cc1cnccc1C(=O)OC 366.1, H-H in [H][H] (hydrogen) 435.4